Isomers (computed, isolated molecules, 298.15 K, from a machine-learned potential, ±1 kJ/mol)

C10H10FNO:

| isomer | relative enthalpy (kJ/mol) |
| --- | --- |
| O=C(/C=C\c1ccncc1)CCF | 18 |
| O=C(/C=C/c1ccncc1)CCF | 0 |

C12H9ClO:

| isomer | relative enthalpy (kJ/mol) |
| --- | --- |
| C#C[C@@H](C=O)/C=C\c1ccc(Cl)cc1 | 8 |
| C#C[C@@H](C=O)/C=C/c1ccc(Cl)cc1 | 0 |

C14H16O2:

| isomer | relative enthalpy (kJ/mol) |
| --- | --- |
| O=C1[C@@H](Cc2ccccc2)CC[C@H]1[C@H]1CO1 | 2 |
| O=C1[C@@H](Cc2ccccc2)CC[C@@H]1[C@H]1CO1 | 2 |
| O=C1[C@@H](Cc2ccccc2)CC[C@@H]1[C@@H]1CO1 | 2 |
| O=C1[C@@H](Cc2ccccc2)CC[C@H]1[C@@H]1CO1 | 0 |